Isomers, calculated (gas phase, 298.15 K, ±0.3 kcal/mol)

**C17H22N2O4S**

isomer: enthalpy above the lowest of these (kcal/mol)
- C=C[C@H](C(N)=O)C(C)(C)OC(=O)c1ccc2c(c1)[C@](N)(O)CSC2: 1.2
- C=C[C@H](C(N)=O)C(C)(C)OC(=O)c1ccc2c(c1)[C@@](N)(O)CSC2: 0.0

**C6H12S**

- CC(C)(C)/C=C\S: 2.1
- CC(C)(C)/C=C/S: 0.0